# Calculated geometry (isolated molecules, Å, at the energy minimum)

16
C6H6ClNO2
C -1.0840 -1.0064 -0.1158
H -1.2644 -2.0161 0.2065
C 1.2806 -0.7342 0.8294
O -3.1613 -0.3381 -1.3345
O 1.3419 -1.8628 1.2796
H -3.4828 -1.2116 -1.1040
Cl 2.1184 1.5839 2.0206
H 2.8057 0.5743 0.0143
H 0.5764 1.8580 -0.4884
C -1.9166 -0.1932 -0.8256
N -1.3024 1.0095 -1.0388
C 2.4854 0.1827 0.9765
C -0.0624 0.9942 -0.4637
C 0.1076 -0.2434 0.1167
H 3.2847 -0.3773 1.4472
H -1.7267 1.7806 -1.5200

Structure: O=C(CCl)c1c[nH]c(O)c1